Bonds broken and formed, calculated (isolated molecules, 298.15 K, bond dissociation enthalpies in kcal/mol, ±0.5 kcal/mol)

C=CCSC=CC(=O)OC + [H][H] -> C=C + COC(=O)C=CSC: ΔH -6.2 kcal/mol
  broken: C-C in C=CCSC=CC(=O)OC 94.6, H-H in [H][H] 104.1
  formed: C-H in C=C 110.5, C-H in COC(=O)C=CSC 94.4

CC#CC=CC1CC1Br + S -> SC1CC1Br + C=CC#CC: ΔH 7.5 kcal/mol
  broken: C-C in CC#CC=CC1CC1Br 111.6, S-H in S 90.9
  formed: C-S in SC1CC1Br 82.1, C-H in C=CC#CC 112.9

CC1NCCC1(Cl)CO + CCl -> C + OCC1(Cl)CCNC1CCl: ΔH -2.3 kcal/mol
  broken: H-C in CC1NCCC1(Cl)CO 101.9, C-Cl in CCl 83.6
  formed: H-C in C 104.7, C-Cl in OCC1(Cl)CCNC1CCl 83.1

N#CCCC(=O)c1cccs1 + O -> N#CC(O)CC(=O)c1cccs1 + [H][H]: ΔH 21.7 kcal/mol
  broken: C-H in N#CCCC(=O)c1cccs1 93.5, O-H in O 118.6
  formed: C-O in N#CC(O)CC(=O)c1cccs1 86.3, H-H in [H][H] 104.1